# Calculated vibrations (isolated molecules, harmonic)

## C/N=N/COC(F)(F)F, C3H5F3N2O

Frequencies (harmonic, cm-1): 38, 47, 97, 182, 210, 246, 321, 366, 441, 521, 586, 618, 651, 684, 866, 978, 1028, 1077, 1128, 1132, 1201, 1208, 1243, 1317, 1320, 1412, 1421, 1484, 1485, 1503, 1624, 3042, 3077, 3134, 3144, 3154
Zero-point energy: 60.0 kcal/mol
Entropy at 298.15 K (vibrations below 60 cm^-1 counted as 60): 396.3 J/(mol K)
Rotational constants (GHz): 3.833, 0.847, 0.813

## CP(C)CC=C=C[Si](C)(C)C, C9H19PSi

Frequencies (harmonic, cm-1): 20, 27, 46, 64, 83, 143, 150, 162, 170, 179, 186, 200, 209, 220, 233, 247, 255, 272, 296, 407, 449, 540, 613, 634, 677, 684, 690, 704, 712, 726, 740, 773, 780, 784, 832, 863, 867, 877, 886, 897, 921, 968, 996, 1116, 1182, 1232, 1237, 1287, 1288, 1295, 1312, 1327, 1404, 1454, 1456, 1458, 1460, 1464, 1468, 1470, 1470, 1477, 1479, 1482, 1990, 3026, 3027, 3027, 3030, 3030, 3040, 3092, 3099, 3108, 3110, 3112, 3114, 3115, 3116, 3117, 3118, 3124, 3124, 3151
Zero-point energy: 158.2 kcal/mol
Entropy at 298.15 K (vibrations below 60 cm^-1 counted as 60): 553.4 J/(mol K)
Rotational constants (GHz): 1.752, 0.298, 0.292